Bond dissociation enthalpies, calculated (gas phase, 298.15 K, some bonds left out, ±2 kJ/mol)

C=CCOC(=O)C(N)C(C)=O:

bond: radicals formed; bond dissociation enthalpy (kJ/mol)
C-H: [CH]=CCOC(=O)C(N)C(C)=O + [H]; 468.5
C-H: C=[C]COC(=O)C(N)C(C)=O + [H]; 461.1
N-H: C=CCOC(=O)C([NH])C(C)=O + [H]; 429.6
C-O: C=CC[O] + CC(=O)C(N)[C]=O; 422.3
C-C: [CH]=C + [CH2]OC(=O)C(N)C(C)=O; 419.8
C-H: [CH2]C(=O)C(N)C(=O)OCC=C + [H]; 402.9
C-C: C=CCOC(=O)C(N)[C]=O + [CH3]; 359.1
C-H: C=C[CH]OC(=O)C(N)C(C)=O + [H]; 351.6
C-N: C=CCOC(=O)[CH]C(C)=O + [NH2]; 331.3
C-H: C=CCOC(=O)[C](N)C(C)=O + [H]; 296.7
C-C: C=CCOC(=O)[CH]N + C[C]=O; 265.3

C=CCOC(=O)C(N)C(C)C:

C-H: [CH]=CCOC(=O)C(N)C(C)C + [H]; 466.5
C-H: C=[C]COC(=O)C(N)C(C)C + [H]; 460.6
C-H: [CH2]C(C)C(N)C(=O)OCC=C + [H]; 426.0
N-H: C=CCOC(=O)C([NH])C(C)C + [H]; 423.0
C-O: C=CC[O] + CC(C)C(N)[C]=O; 417.3
C-C: [CH]=C + [CH2]OC(=O)C(N)C(C)C; 417.1
C-H: C=CCOC(=O)C(N)[C](C)C + [H]; 407.6
C-C: C=CCOC(=O)C(N)[CH]C + [CH3]; 373.4
C-C: C=CCO[C]=O + CC(C)[CH]N; 363.9
C-H: C=C[CH]OC(=O)C(N)C(C)C + [H]; 348.8
C-H: C=CCOC(=O)[C](N)C(C)C + [H]; 338.5
C-N: C=CCOC(=O)[CH]C(C)C + [NH2]; 337.7
C-C: C=CCOC(=O)[CH]N + C[CH]C; 290.4

C=CCOC(=O)C(N)C(F)(F)F:

C-F: C=CCOC(=O)C(N)[C](F)F + [F]; 530.6
C-H: [CH]=CCOC(=O)C(N)C(F)(F)F + [H]; 468.0
C-H: C=[C]COC(=O)C(N)C(F)(F)F + [H]; 460.0
N-H: C=CCOC(=O)C([NH])C(F)(F)F + [H]; 437.5
C-O: C=CC[O] + NC([C]=O)C(F)(F)F; 422.4
C-C: [CH]=C + [CH2]OC(=O)C(N)C(F)(F)F; 419.2
C-N: C=CCOC(=O)[CH]C(F)(F)F + [NH2]; 359.2
C-H: C=C[CH]OC(=O)C(N)C(F)(F)F + [H]; 351.9
C-C: C=CCO[C]=O + N[CH]C(F)(F)F; 344.1
C-H: C=CCOC(=O)[C](N)C(F)(F)F + [H]; 341.7
C-C: C=CCOC(=O)[CH]N + F[C](F)F; 324.5
C-O: [CH2]C=C + NC(C([O])=O)C(F)(F)F; 319.2